**Conformers of CN([C@@H]1OCCCS1)[C@@]12CCCCN[C@@]1(F)CCNC2 (computed, isolated molecules, atoms numbered as in the SMILES, hydrogens last, ±0.4 kJ/mol)**

conformer  shape                                                                                                                                                                      ΔE (kJ/mol)
1          C1-N2-C3-O4 58°; C1-N2-C9-C10 71°; N2 on C3 equatorial; N2 on C9 axial; C10 on C9 equatorial; N14 on C15 equatorial; F16 on C15 axial; hydrogen bond N19-H···O4 2.29 Å     0.00
2          C1-N2-C3-O4 44°; C1-N2-C9-C10 -85°; N2 on C3 equatorial; N2 on C9 axial; C10 on C9 equatorial; N14 on C15 equatorial; F16 on C15 axial                                     10.96
3          C1-N2-C3-O4 77°; C1-N2-C9-C10 85°; N2 on C3 equatorial; N2 on C9 axial; C10 on C9 equatorial; N14 on C15 equatorial; F16 on C15 axial                                      21.40
4          C1-N2-C3-O4 -135°; C1-N2-C9-C10 -73°; N2 on C3 equatorial; N2 on C9 axial; C10 on C9 equatorial; N14 on C15 equatorial; F16 on C15 axial; hydrogen bond N19-H···O4 2.07 Å  25.60
5          C1-N2-C3-O4 50°; C1-N2-C9-C10 126°; N2 on C3 equatorial; N2 on C9 axial; C10 on C9 equatorial; N14 on C15 equatorial; F16 on C15 axial                                     27.74